Computed conformers of CC(C)(C)[C@H]1N[C@@H](Nc2ccsc2)C[C@@H]1C(F)F (isolated molecules, atoms numbered as in the SMILES, hydrogens last, ±0.004 eV):

conformer,shape,relative energy (eV)
1,C1-C2-C5-N6 177°; N6-C7-N8-C9 -72°; C7-N8-C9-C10 165°; C14-C15-C16-F17 -179°,0.000
2,C1-C2-C5-N6 -61°; N6-C7-N8-C9 -71°; C7-N8-C9-C10 -56°; C14-C15-C16-F17 -179°,0.022
3,C1-C2-C5-N6 175°; N6-C7-N8-C9 175°; C7-N8-C9-C10 41°; C14-C15-C16-F17 64°,0.080
4,C1-C2-C5-N6 178°; N6-C7-N8-C9 -59°; C7-N8-C9-C10 166°; C14-C15-C16-F17 59°,0.091
5,C1-C2-C5-N6 175°; N6-C7-N8-C9 -80°; C7-N8-C9-C10 -157°; C14-C15-C16-F17 -58°,0.106